Bonds broken and formed (computed, gas phase, 298.15 K, bond dissociation enthalpies in kcal/mol, from a machine-learned potential, ±0.5 kcal/mol)

CB(C)CCO + chloromethane, CCl → CB(C)CC(C)O + hydrogen chloride, Cl
Broken: C-H in CB(C)CCO 91.7, C-Cl in chloromethane, CCl 83.6
Formed: C-C in CB(C)CC(C)O 83.9, H-Cl in hydrogen chloride, Cl 103.0
ΔH = 175.3 - 186.9 = -11.6 kcal/mol

CB(C)CN(C)C + methane, C → CCN(C)C + CBC
Broken: C-B in CB(C)CN(C)C 92.2, C-H in methane, C 104.7
Formed: C-C in CCN(C)C 81.2, B-H in CBC 103.8
ΔH = 196.9 - 185.0 = 11.9 kcal/mol

CB(C)Cc1ccco1 + chlorine, ClCl → hydrogen chloride, Cl + CB(C)C(Cl)c1ccco1
Broken: H-C in CB(C)Cc1ccco1 79.1, Cl-Cl in chlorine, ClCl 57.8
Formed: H-Cl in hydrogen chloride, Cl 103.0, C-Cl in CB(C)C(Cl)c1ccco1 60.6
ΔH = 136.9 - 163.6 = -26.7 kcal/mol